Calculated isomers (gas phase, 298.15 K, machine-learned potential, ±0.3 kcal/mol)

**C4H8BNO5**

isomer: ΔH relative to the lowest isomer listed (kcal/mol)
- O=C(O)[C@H](NB(O)O)[C@@H]1CO1: 0.0
- O=C(O)[C@H](NB(O)O)[C@H]1CO1: 1.0

**C14H15N5O3S**

- O=C(Oc1nnnc2cnccc12)N1CSC[C@H]2CCCO[C@H]21: 0.0
- O=C(Oc1nnnc2cnccc12)N1CSC[C@H]2CCCO[C@@H]21: 8.1